Computed reaction enthalpies from bond strengths (isolated molecules, 298.15 K, bond dissociation enthalpies in kcal/mol, machine-learned potential, ±0.5 kcal/mol):

CN(C)c1ccncc1O + Cl → CN(C)c1cc(Cl)ncc1O + [H][H]: ΔH 13.5 kcal/mol
  broken: C-H in CN(C)c1ccncc1O 107.8, Cl-H in Cl 103.0
  formed: C-Cl in CN(C)c1cc(Cl)ncc1O 93.2, H-H in [H][H] 104.1